# Calculated interaction energies of C#C[N+](=O)[O-] and O=c1cccc[nH]1, N···O (isolated molecules, molecules kept rigid in the shapes that they have in contact, zero with the same shapes far apart, from a machine-learned potential, ±0.004 eV)

distance (Å)  interaction energy (eV)
2.40          -0.147
2.60          -0.287
2.80          -0.319
3.00          -0.301
3.20          -0.265
3.50          -0.206
3.80          -0.156
4.30          -0.099
4.80          -0.067
5.80          -0.036
6.80          -0.022
8.80          -0.011